Relaxed molecules, calculated positions (Å). Atoms in the order of the SMILES, hydrogens last

{"atoms": ["C", "C", "O", "O", "C", "C", "Cl", "C", "C", "O", "H", "H", "H", "H", "H", "H", "H", "H", "H"],
 "positions": [[1.188, 0.462, -2.47], [-0.091, 0.474, -1.697], [-1.14, 0.01, -2.057], [0.075, 1.077, -0.492], [-1.075, 1.052, 0.356], [-1.18, -0.282, 1.076], [-2.606, -0.158, 2.152], [0.047, -0.615, 1.904], [1.167, -1.262, 1.135], [1.083, -1.678, 0.006], [1.71, 1.409, -2.367], [0.977, 0.248, -3.512], [1.817, -0.326, -2.06], [-1.975, 1.234, -0.224], [-0.926, 1.851, 1.077], [-1.394, -1.075, 0.365], [0.434, 0.273, 2.411], [-0.217, -1.321, 2.697], [2.108, -1.374, 1.701]]}

SMILES: CC(=O)OC[C@H](Cl)CC=O

{"atoms": ["C", "C", "O", "O", "C", "O", "C", "C", "N", "O", "H", "H", "H", "H", "H", "H", "H"],
 "positions": [[-0.263, -2.394, -1.48], [-0.992, -1.579, -0.46], [-1.915, -1.934, 0.214], [-0.455, -0.323, -0.384], [-1.075, 0.522, 0.529], [-0.471, 0.612, 1.794], [-0.357, 1.734, 0.891], [1.0, 2.026, 0.313], [1.993, 1.237, 0.768], [1.135, 2.934, -0.483], [-0.722, -3.372, -1.554], [-0.287, -1.887, -2.442], [0.78, -2.489, -1.185], [-2.152, 0.457, 0.528], [-0.916, 2.619, 1.167], [2.914, 1.352, 0.389], [1.783, 0.482, 1.394]]}

SMILES: CC(=O)O[C@H]1O[C@H]1C(N)=O

{"atoms": ["C", "C", "C", "O", "C", "C", "C", "C", "F", "F", "F", "C", "C", "C", "C", "O", "H", "H", "H", "H", "H", "H", "H", "H", "H", "H", "H"],
 "positions": [[1.841, 2.66, 2.454], [1.913, 1.674, 1.564], [0.732, 0.845, 1.166], [1.063, -0.505, 1.484], [0.04, -1.438, 1.184], [0.12, -1.909, -0.239], [-0.887, -2.318, -1.009], [-2.313, -2.341, -0.563], [-3.065, -3.048, -1.412], [-2.464, -2.889, 0.653], [-2.853, -1.113, -0.493], [0.383, 1.026, -0.273], [-0.763, 1.395, -0.898], [-0.489, 1.353, -2.301], [0.804, 0.964, -2.415], [1.357, 0.766, -1.19], [2.708, 3.252, 2.707], [0.91, 2.902, 2.951], [2.845, 1.432, 1.07], [-0.147, 1.153, 1.744], [0.211, -2.285, 1.85], [-0.943, -1.023, 1.42], [1.121, -1.923, -0.651], [-0.723, -2.652, -2.022], [-1.693, 1.643, -0.417], [-1.161, 1.579, -3.109], [1.453, 0.798, -3.255]]}

SMILES: C=C[C@H](OC/C=C\C(F)(F)F)c1ccco1

{"atoms": ["C", "O", "C", "C", "S", "C", "O", "N", "C", "C", "C", "C", "C", "N", "C", "C", "H", "H", "H", "H", "H", "H", "H", "H", "H", "H", "H", "H", "H", "H", "H", "H"],
 "positions": [[-3.224, -2.315, 0.716], [-1.912, -2.65, 0.265], [-1.326, -1.746, -0.549], [0.037, -2.229, -0.942], [1.064, -2.759, 0.473], [1.003, -1.207, 1.374], [2.433, -2.868, -0.086], [-1.918, -0.671, -0.86], [-1.244, 0.287, -1.735], [-0.26, 1.145, -0.98], [-0.638, 1.79, 0.199], [0.269, 2.546, 0.923], [1.591, 2.683, 0.487], [2.49, 3.489, 1.188], [1.972, 2.051, -0.696], [1.053, 1.294, -1.415], [-3.531, -3.145, 1.342], [-3.897, -2.195, -0.128], [-3.206, -1.387, 1.284], [0.622, -1.47, -1.454], [-0.037, -3.119, -1.566], [1.398, -0.411, 0.744], [-0.021, -0.993, 1.677], [1.631, -1.347, 2.251], [-0.731, -0.206, -2.566], [-2.024, 0.91, -2.172], [-1.653, 1.683, 0.558], [-0.045, 3.041, 1.833], [3.457, 3.257, 1.041], [2.282, 3.587, 2.168], [2.989, 2.148, -1.052], [1.376, 0.803, -2.326]]}

SMILES: CO/C(C[S@](C)=O)=N/Cc1ccc(N)cc1

{"atoms": ["N", "C", "C", "C", "C", "C", "C", "C", "C", "C", "C", "C", "C", "O", "C", "C", "H", "H", "H", "H", "H", "H", "H", "H", "H", "H", "H", "H", "H"],
 "positions": [[-6.535, 0.988, -4.256], [-5.64, 0.929, -3.522], [-4.531, 0.863, -2.615], [-4.406, 1.808, -1.597], [-3.328, 1.739, -0.73], [-2.355, 0.74, -0.854], [-1.235, 0.732, 0.083], [-0.153, -0.068, 0.032], [0.921, 0.001, 0.991], [2.024, -0.773, 0.937], [3.106, -0.687, 1.891], [4.212, -1.445, 1.844], [5.33, -1.33, 2.825], [6.561, -1.001, 2.191], [-2.504, -0.207, -1.877], [-3.576, -0.148, -2.749], [-5.149, 2.585, -1.492], [-3.23, 2.474, 0.058], [-1.29, 1.463, 0.882], [-0.047, -0.799, -0.763], [0.826, 0.729, 1.791], [2.123, -1.5, 0.136], [3.0, 0.041, 2.69], [4.338, -2.17, 1.046], [5.512, -2.283, 3.319], [5.075, -0.595, 3.594], [6.417, -0.207, 1.672], [-1.781, -1.002, -1.991], [-3.683, -0.881, -3.536]]}

SMILES: N#Cc1ccc(/C=C/C=C/C=C/CO)cc1

{"atoms": ["F", "C", "C", "C", "C", "C", "Br", "C", "C", "C", "C", "C", "C", "C", "C", "C", "C", "H", "H", "H", "H", "H", "H", "H", "H", "H", "H", "H", "H", "H", "H"],
 "positions": [[4.257, 2.459, -1.629], [3.345, 1.499, -1.41], [3.106, 1.086, -0.114], [2.153, 0.094, 0.097], [1.457, -0.473, -0.967], [0.417, -1.516, -0.699], [1.09, -3.28, -1.268], [-0.924, -1.276, -1.374], [-1.557, 0.051, -0.941], [-1.776, 0.14, 0.547], [-2.672, -0.72, 1.183], [-2.857, -0.665, 2.559], [-2.147, 0.256, 3.323], [-1.255, 1.121, 2.7], [-1.072, 1.061, 1.321], [1.733, -0.034, -2.264], [2.677, 0.955, -2.495], [3.653, 1.533, 0.702], [1.947, -0.239, 1.106], [0.282, -1.629, 0.373], [-0.797, -1.287, -2.458], [-1.587, -2.105, -1.124], [-2.512, 0.156, -1.46], [-0.925, 0.88, -1.264], [-3.232, -1.438, 0.597], [-3.556, -1.338, 3.036], [-2.289, 0.301, 4.394], [-0.703, 1.844, 3.284], [-0.374, 1.734, 0.84], [1.215, -0.477, -3.103], [2.902, 1.305, -3.492]]}

SMILES: Fc1ccc([C@H](Br)CCc2ccccc2)cc1